## Interaction energies, calculated (isolated molecules, molecules kept rigid in the shapes that they have in contact, zero with the same shapes far apart, ±0.004 eV)

### CS[C@@H]1CS1 and N#Cc1ccccc1, S···C

distance (Å)	energy (eV)
3.19	-0.149
3.39	-0.229
3.59	-0.249
3.79	-0.237
3.99	-0.212
4.29	-0.168
4.59	-0.129
5.09	-0.079
5.59	-0.048
6.59	-0.020
7.59	-0.009
9.59	-0.002

### C1CC1[C@@H]1CO1 and CC=O, O···C

distance (Å)	energy (eV)
2.41	-0.143
2.61	-0.239
2.81	-0.262
3.01	-0.249
3.21	-0.222
3.51	-0.176
3.81	-0.137
4.31	-0.089
4.81	-0.059
5.81	-0.029
6.81	-0.016
8.81	-0.007

### S[C@@H]1C=COC1 and C=O, C···C

distance (Å)	energy (eV)
2.79	-0.077
2.99	-0.142
3.19	-0.157
3.39	-0.148
3.59	-0.130
3.89	-0.100
4.19	-0.075
4.69	-0.045
5.19	-0.028
6.19	-0.012
7.19	-0.006
9.19	-0.002

### OC1=CCC1 and c1ccoc1, H···O

distance (Å)	energy (eV)
1.55	-0.068
1.75	-0.213
1.95	-0.244
2.15	-0.227
2.35	-0.196
2.65	-0.147
2.95	-0.108
3.45	-0.064
3.95	-0.040
4.95	-0.017
5.95	-0.009
7.95	-0.003